Enthalpies of homolysis (calculated, gas phase, 298.15 K, some bonds left out, ±3 kJ/mol)

Cc1cc(N=C(CCO)c2cc(Sc3nnno3)ns2)c[nH]1

bond: radicals formed | enthalpy of homolysis (kJ/mol)
C-C: [CH2]C(=Nc1c[nH]c(C)c1)c1cc(Sc2nnno2)ns1 + [CH2]O | 302.7
C-H: Cc1cc(N=C([CH]CO)c2cc(Sc3nnno3)ns2)c[nH]1 + [H] | 349.8
C-H: [CH2]c1cc(N=C(CCO)c2cc(Sc3nnno3)ns2)c[nH]1 + [H] | 363.6
C-S: Cc1cc(N=C(CCO)c2c[c]ns2)c[nH]1 + [S]c1nnno1 | 366.9
C-C: Cc1cc(N=[C]c2cc(Sc3nnno3)ns2)c[nH]1 + [CH2]CO | 374.1
N-H: CC1=CC(N=C(CCO)c2cc(Sc3nnno3)ns2)=C[N]1 + [H] | 375.9
C-O: [CH2]CC(=Nc1c[nH]c(C)c1)c1cc(Sc2nnno2)ns1 + [OH] | 396.2
C-H: Cc1cc(N=C(C[CH]O)c2cc(Sc3nnno3)ns2)c[nH]1 + [H] | 397.6
C-N: Cc1c[c]c[nH]1 + [N]=C(CCO)c1cc(Sc2nnno2)ns1 | 421.0
O-H: Cc1cc(N=C(CC[O])c2cc(Sc3nnno3)ns2)c[nH]1 + [H] | 445.8
C-C: Cc1cc(N=[C]CCO)c[nH]1 + [c]1cc(Sc2nnno2)ns1 | 448.3
C-C: [CH3] + OCCC(=Nc1c[c][nH]c1)c1cc(Sc2nnno2)ns1 | 466.7
C-H: Cc1cc(N=C(CCO)c2cc(Sc3nnno3)ns2)[c][nH]1 + [H] | 493.9
C-H: Cc1[c]c(N=C(CCO)c2cc(Sc3nnno3)ns2)c[nH]1 + [H] | 494.1

Cc1cc(NC(=O)C(F)C(F)(F)F)cc(OC(=O)C2CCC2N)c1

C-O: Cc1cc([O])cc(NC(=O)C(F)C(F)(F)F)c1 + NC1CCC1[C]=O | 320.6
C-C: Cc1cc(N[C]=O)cc(OC(=O)C2CCC2N)c1 + F[CH]C(F)(F)F | 366.0
C-N: Cc1cc([NH])cc(OC(=O)C2CCC2N)c1 + O=[C]C(F)C(F)(F)F | 370.5
C-C: Cc1cc(NC(=O)[CH]F)cc(OC(=O)C2CCC2N)c1 + F[C](F)F | 374.1
C-H: [CH2]c1cc(NC(=O)C(F)C(F)(F)F)cc(OC(=O)C2CCC2N)c1 + [H] | 379.2
C-N: Cc1cc(NC(=O)C(F)C(F)(F)F)cc(OC(=O)C2[CH]CC2)c1 + [NH2] | 380.0
C-H: Cc1cc(NC(=O)C(F)C(F)(F)F)cc(OC(=O)C2CC[C]2N)c1 + [H] | 387.2
C-H: Cc1cc(NC(=O)C(F)C(F)(F)F)cc(OC(=O)[C]2CCC2N)c1 + [H] | 394.1
C-C: Cc1cc(NC(=O)C(F)C(F)(F)F)cc(O[C]=O)c1 + NC1[CH]CC1 | 397.9
C-H: Cc1cc(NC(=O)[C](F)C(F)(F)F)cc(OC(=O)C2CCC2N)c1 + [H] | 409.8
N-H: Cc1cc([N]C(=O)C(F)C(F)(F)F)cc(OC(=O)C2CCC2N)c1 + [H] | 416.2
C-O: Cc1c[c]cc(NC(=O)C(F)C(F)(F)F)c1 + NC1CCC1C([O])=O | 419.5
C-H: Cc1cc(NC(=O)C(F)C(F)(F)F)cc(OC(=O)C2C[CH]C2N)c1 + [H] | 421.7
N-H: Cc1cc(NC(=O)C(F)C(F)(F)F)cc(OC(=O)C2CCC2[NH])c1 + [H] | 422.3
C-H: Cc1cc(NC(=O)C(F)C(F)(F)F)cc(OC(=O)C2[CH]CC2N)c1 + [H] | 426.4
C-C: [CH3] + NC1CCC1C(=O)Oc1c[c]cc(NC(=O)C(F)C(F)(F)F)c1 | 438.9
C-F: Cc1cc(NC(=O)[CH]C(F)(F)F)cc(OC(=O)C2CCC2N)c1 + [F] | 450.4
C-H: Cc1[c]c(OC(=O)C2CCC2N)cc(NC(=O)C(F)C(F)(F)F)c1 + [H] | 479.5
C-H: Cc1[c]c(NC(=O)C(F)C(F)(F)F)cc(OC(=O)C2CCC2N)c1 + [H] | 479.6
C-N: Cc1c[c]cc(OC(=O)C2CCC2N)c1 + [NH]C(=O)C(F)C(F)(F)F | 480.4
C-H: Cc1cc(NC(=O)C(F)C(F)(F)F)[c]c(OC(=O)C2CCC2N)c1 + [H] | 484.3
C-F: Cc1cc(NC(=O)C(F)[C](F)F)cc(OC(=O)C2CCC2N)c1 + [F] | 524.1

Cc1cc(NC(C)(C)C)ccc1C=NO

N-O: Cc1cc(NC(C)(C)C)ccc1C=[N] + [OH] | 254.5
C-N: Cc1cc([NH])ccc1C=NO + C[C](C)C | 284.7
C-C: C[C](C)Nc1ccc(C=NO)c(C)c1 + [CH3] | 336.8
O-H: Cc1cc(NC(C)(C)C)ccc1C=N[O] + [H] | 345.5
N-H: Cc1cc([N]C(C)(C)C)ccc1C=NO + [H] | 371.1
C-H: [CH2]c1cc(NC(C)(C)C)ccc1C=NO + [H] | 376.0
C-N: Cc1c[c]ccc1C=NO + CC(C)(C)[NH] | 413.0
C-H: [CH2]C(C)(C)Nc1ccc(C=NO)c(C)c1 + [H] | 420.8
C-H: Cc1cc(NC(C)(C)C)ccc1[C]=NO + [H] | 423.6
C-C: [CH3] + CC(C)(C)Nc1c[c]c(C=NO)cc1 | 428.6
C-H: Cc1[c]c(NC(C)(C)C)ccc1C=NO + [H] | 462.6
C-H: Cc1cc(NC(C)(C)C)[c]cc1C=NO + [H] | 463.4
C-H: Cc1cc(NC(C)(C)C)c[c]c1C=NO + [H] | 470.5
C-C: Cc1[c]ccc(NC(C)(C)C)c1 + [CH]=NO | 471.7

Cc1cc(NC(C)C2CCNCN2)c2c(c1F)CCCC2

C-N: Cc1cc([NH])c2c(c1F)CCCC2 + C[CH]C1CCNCN1 | 301.1
C-C: C[CH]Nc1cc(C)c(F)c2c1CCCC2 + [CH]1CCNCN1 | 315.6
C-C: Cc1cc(N[CH]C2CCNCN2)c2c(c1F)CCCC2 + [CH3] | 332.4
C-H: Cc1cc(NC(C)C2CCNCN2)c2c(c1F)CCC[CH]2 + [H] | 358.1
N-H: Cc1cc([N]C(C)C2CCNCN2)c2c(c1F)CCCC2 + [H] | 362.2
C-H: Cc1cc(NC(C)C2CCNCN2)c2c(c1F)[CH]CCC2 + [H] | 362.8
C-H: [CH2]c1cc(NC(C)C2CCNCN2)c2c(c1F)CCCC2 + [H] | 374.1
C-H: C[C](Nc1cc(C)c(F)c2c1CCCC2)C1CCNCN1 + [H] | 377.9
C-H: Cc1cc(NC(C)[C]2CCNCN2)c2c(c1F)CCCC2 + [H] | 385.1
C-H: Cc1cc(NC(C)C2C[CH]NCN2)c2c(c1F)CCCC2 + [H] | 387.1
C-H: Cc1cc(NC(C)C2CCN[CH]N2)c2c(c1F)CCCC2 + [H] | 388.2
N-H: Cc1cc(NC(C)C2CCNC[N]2)c2c(c1F)CCCC2 + [H] | 397.2
N-H: Cc1cc(NC(C)C2CC[N]CN2)c2c(c1F)CCCC2 + [H] | 404.4
C-H: Cc1cc(NC(C)C2CCNCN2)c2c(c1F)CC[CH]C2 + [H] | 413.3
C-H: Cc1cc(NC(C)C2CCNCN2)c2c(c1F)C[CH]CC2 + [H] | 414.3
C-N: Cc1c[c]c2c(c1F)CCCC2 + CC([NH])C1CCNCN1 | 418.6
C-H: Cc1cc(NC(C)C2[CH]CNCN2)c2c(c1F)CCCC2 + [H] | 418.6
C-H: [CH2]C(Nc1cc(C)c(F)c2c1CCCC2)C1CCNCN1 + [H] | 421.7
C-C: [CH3] + CC(Nc1c[c]c(F)c2c1CCCC2)C1CCNCN1 | 441.5
C-H: Cc1[c]c(NC(C)C2CCNCN2)c2c(c1F)CCCC2 + [H] | 467.6
C-F: Cc1[c]c2c(c(NC(C)C3CCNCN3)c1)CCCC2 + [F] | 527.9

Cc1cc(NC=O)cc(C(F)(F)CC[Si](C)(C)C)c1OC(F)(F)F

C-O: Cc1cc(NC=O)cc(C(F)(F)CC[Si](C)(C)C)c1[O] + F[C](F)F | 307.3
C-N: Cc1cc([NH])cc(C(F)(F)CC[Si](C)(C)C)c1OC(F)(F)F + [CH]=O | 353.3
C-C: Cc1cc(NC=O)cc([C](F)F)c1OC(F)(F)F + [CH2]C[Si](C)(C)C | 363.6
C-C: [CH2]C(F)(F)c1cc(NC=O)cc(C)c1OC(F)(F)F + [CH2][Si](C)(C)C | 379.0
C-H: [CH2]c1cc(NC=O)cc(C(F)(F)CC[Si](C)(C)C)c1OC(F)(F)F + [H] | 380.6
C-Si: [CH2]CC(F)(F)c1cc(NC=O)cc(C)c1OC(F)(F)F + C[Si](C)C | 382.0
C-Si: Cc1cc(NC=O)cc(C(F)(F)CC[Si](C)C)c1OC(F)(F)F + [CH3] | 390.3
C-H: Cc1cc(N[C]=O)cc(C(F)(F)CC[Si](C)(C)C)c1OC(F)(F)F + [H] | 393.1
C-H: Cc1cc(NC=O)cc(C(F)(F)C[CH][Si](C)(C)C)c1OC(F)(F)F + [H] | 404.0
N-H: Cc1cc([N]C=O)cc(C(F)(F)CC[Si](C)(C)C)c1OC(F)(F)F + [H] | 410.9
C-H: Cc1cc(NC=O)cc(C(F)(F)[CH]C[Si](C)(C)C)c1OC(F)(F)F + [H] | 412.3
C-H: [CH2][Si](C)(C)CCC(F)(F)c1cc(NC=O)cc(C)c1OC(F)(F)F + [H] | 423.8
C-C: Cc1cc(NC=O)c[c]c1OC(F)(F)F + C[Si](C)(C)CC[C](F)F | 435.7
C-C: [CH3] + C[Si](C)(C)CCC(F)(F)c1cc(NC=O)c[c]c1OC(F)(F)F | 437.2
C-O: Cc1[c]c(C(F)(F)CC[Si](C)(C)C)cc(NC=O)c1 + [O]C(F)(F)F | 449.3
C-F: Cc1cc(NC=O)cc([C](F)CC[Si](C)(C)C)c1OC(F)(F)F + [F] | 459.9
C-N: Cc1c[c]cc(C(F)(F)CC[Si](C)(C)C)c1OC(F)(F)F + [NH]C=O | 465.5
C-H: Cc1[c]c(NC=O)cc(C(F)(F)CC[Si](C)(C)C)c1OC(F)(F)F + [H] | 474.6
C-H: Cc1cc(NC=O)[c]c(C(F)(F)CC[Si](C)(C)C)c1OC(F)(F)F + [H] | 478.5
C-F: Cc1cc(NC=O)cc(C(F)(F)CC[Si](C)(C)C)c1O[C](F)F + [F] | 527.0

Cc1cc(NN)ccc1C=NO

N-N: Cc1cc([NH])ccc1C=NO + [NH2] | 219.7
N-O: Cc1cc(NN)ccc1C=[N] + [OH] | 255.3
N-H: Cc1cc([N]N)ccc1C=NO + [H] | 315.7
N-H: Cc1cc(N[NH])ccc1C=NO + [H] | 335.4
O-H: Cc1cc(NN)ccc1C=N[O] + [H] | 345.9
C-N: Cc1c[c]ccc1C=NO + [NH]N | 355.3
C-H: [CH2]c1cc(NN)ccc1C=NO + [H] | 375.7
C-C: [CH3] + NNc1c[c]c(C=NO)cc1 | 429.6
C-H: Cc1cc(NN)c[c]c1C=NO + [H] | 471.5
C-C: Cc1[c]ccc(NN)c1 + [CH]=NO | 471.9
C-H: Cc1[c]c(NN)ccc1C=NO + [H] | 472.5
C-H: Cc1cc(NN)[c]cc1C=NO + [H] | 473.2

Cc1cc(NO)cc(C(F)F)c1

N-O: Cc1cc([NH])cc(C(F)F)c1 + [OH] | 211.3
O-H: Cc1cc(N[O])cc(C(F)F)c1 + [H] | 299.6
N-H: Cc1cc([N]O)cc(C(F)F)c1 + [H] | 311.9
C-N: Cc1c[c]cc(C(F)F)c1 + [NH]O | 354.7
C-H: [CH2]c1cc(NO)cc(C(F)F)c1 + [H] | 375.7
C-H: Cc1cc(NO)cc([C](F)F)c1 + [H] | 391.4
C-C: [CH3] + ONc1c[c]cc(C(F)F)c1 | 433.9
C-C: Cc1c[c]cc(NO)c1 + F[CH]F | 443.2
C-F: Cc1cc([CH]F)cc(NO)c1 + [F] | 450.7
C-H: Cc1[c]c(NO)cc(C(F)F)c1 + [H] | 474.9
C-H: Cc1[c]c(C(F)F)cc(NO)c1 + [H] | 476.4
C-H: Cc1cc(NO)[c]c(C(F)F)c1 + [H] | 478.5

Cc1cc(O)c(N(C)C)cc1C=NO

N-O: Cc1cc(O)c(N(C)C)cc1C=[N] + [OH] | 257.4
C-N: C[N]c1cc(C=NO)c(C)cc1O + [CH3] | 268.8
O-H: Cc1cc([O])c(N(C)C)cc1C=NO + [H] | 340.4
O-H: Cc1cc(O)c(N(C)C)cc1C=N[O] + [H] | 344.9
C-H: [CH2]c1cc(O)c(N(C)C)cc1C=NO + [H] | 376.9
C-H: [CH2]N(C)c1cc(C=NO)c(C)cc1O + [H] | 388.0
C-N: Cc1cc(O)[c]cc1C=NO + C[N]C | 407.9
C-H: Cc1cc(O)c(N(C)C)cc1[C]=NO + [H] | 425.6
C-C: [CH3] + CN(C)c1cc(C=NO)[c]cc1O | 430.4
C-C: Cc1[c]cc(N(C)C)c(O)c1 + [CH]=NO | 470.4
C-O: Cc1c[c]c(N(C)C)cc1C=NO + [OH] | 471.2
C-H: Cc1cc(O)c(N(C)C)[c]c1C=NO + [H] | 473.8
C-H: Cc1[c]c(O)c(N(C)C)cc1C=NO + [H] | 480.0